Heats of reaction (computed, gas phase, 298.15 K, ±0.02 to 0.05 eV):

| reaction | ΔH (eV) | Gibbs energy of reaction (eV) | log10 K |
| --- | --- | --- | --- |
| [N-]=[N+]=NC(=O)CCC1CC1 + [H][H] -> NC(=O)CCC1CC1 + N#N | -3.584 | -3.683 | 62.3 |
| [N-]=[N+]=NC(=O)CCC1CC1 + C#C -> O=C(CCC1CC1)n1ccnn1 | -2.621 | -2.054 | 34.7 |
| [N-]=[N+]=NC(=O)CCC1CC1 + ClCl -> [N-]=[N+]=NC(=O)CC(Cl)C1CC1 + Cl | -1.319 | -1.289 | 21.8 |
| [N-]=[N+]=NC(=O)CCC1CC1 + [H][H] -> CCCCCC(=O)N=[N+]=[N-] | -1.558 | -1.230 | 20.8 |
| [N-]=[N+]=NC(=O)CCC1CC1 + [H][H] -> CC(C)CCC(=O)N=[N+]=[N-] | -1.613 | -1.261 | 21.3 |
| [N-]=[N+]=NC(=O)CCC1CC1 + ClCl -> [N-]=[N+]=NC(=O)C(Cl)CC1CC1 + Cl | -1.142 | -1.117 | 18.9 |
| [N-]=[N+]=NC(=O)CCC1CC1 + C -> CCCC1CC1 + [N-]=[N+]=NC=O | 0.477 | 0.382 | -6.5 |
| [N-]=[N+]=NC(=O)CCC1CC1 + C -> CC1CC1 + CCC(=O)N=[N+]=[N-] | 0.132 | 0.028 | -0.5 |
| NC(=O)c1ccc(C(O)Cc2nnon2)cc1 + C -> Cc1ccc(C(N)=O)cc1 + OCCc1nnon1 | 0.224 | 0.075 | -1.3 |
| NC(=O)c1ccc(C(O)Cc2nnon2)cc1 + ClCl -> NC(=O)c1ccc(C(O)Cc2nnon2)c(Cl)c1 + Cl | -1.272 | -1.225 | 20.7 |
| NC(=O)c1ccc(C(O)Cc2nnon2)cc1 + ClCl -> NC(=O)c1ccc(C(O)C(Cl)c2nnon2)cc1 + Cl | -1.122 | -1.085 | 18.3 |
| NC(=O)c1ccc(C(O)Cc2nnon2)cc1 + O[N+](=O)[O-] -> NC(=O)c1ccc(C(O)Cc2nnon2)cc1[N+](=O)[O-] + O | -1.032 | -0.955 | 16.1 |
| NC(=O)c1ccc(C(O)Cc2nnon2)cc1 -> NC(=O)c1ccc(C=Cc2nnon2)cc1 + O | 0.261 | -0.243 | 4.1 |
| NC(=O)c1ccc(C(O)Cc2nnon2)cc1 + ClCl -> NC(=O)c1ccc(C(O)(Cl)Cc2nnon2)cc1 + Cl | -1.408 | -1.354 | 22.9 |
| NC(=O)c1ccc(C(O)Cc2nnon2)cc1 -> NC(=O)c1ccc(C(=O)Cc2nnon2)cc1 + [H][H] | 0.677 | 0.284 | -4.8 |
| NC(=O)c1ccc(C(O)Cc2nnon2)cc1 + ClCl -> NC(=O)c1ccc(C(O)Cc2nnon2)cc1Cl + Cl | -1.161 | -1.126 | 19.0 |
| Cc1nnn(C(C)(C)C)c1C + ClCl -> Cc1nnn(C(C)(C)CCl)c1C + Cl | -1.203 | -1.164 | 19.7 |
| Cc1nnn(C(C)(C)C)c1C + ClCl -> Cc1nnn(C(C)(C)C)c1CCl + Cl | -1.139 | -1.100 | 18.6 |
| Cc1nnn(C(C)(C)C)c1C + C -> CC + Cc1nnn(C(C)C)c1C | 0.131 | 0.050 | -0.8 |
| CC(=O)Oc1cccc(C(=O)OCC2CC2)c1 + C -> CC(=O)Oc1cccc(C)c1 + O=COCC1CC1 | 0.420 | 0.261 | -4.4 |
| CC(=O)Oc1cccc(C(=O)OCC2CC2)c1 + O[N+](=O)[O-] -> CC(=O)Oc1cc(C(=O)OCC2CC2)ccc1[N+](=O)[O-] + O | -1.123 | -1.032 | 17.4 |
| CC(=O)Oc1cccc(C(=O)OCC2CC2)c1 + O -> CC(=O)Oc1cccc(C(=O)O)c1 + OCC1CC1 | 0.189 | 0.099 | -1.7 |
| CC(=O)Oc1cccc(C(=O)OCC2CC2)c1 + ClCl -> CC(=O)Oc1cccc(C(=O)OCC2CC2)c1Cl + Cl | -1.006 | -0.984 | 16.6 |
| CC(=O)Oc1cccc(C(=O)OCC2CC2)c1 + C -> CC1CC1 + COC(=O)c1cccc(OC(C)=O)c1 | 0.241 | 0.127 | -2.1 |
| CC(=O)Oc1cccc(C(=O)OCC2CC2)c1 + [H][H] -> CCCCOC(=O)c1cccc(OC(C)=O)c1 | -1.579 | -1.252 | 21.2 |
| CC(=O)Oc1cccc(C(=O)OCC2CC2)c1 + [H][H] -> CC(=O)Oc1cccc(C(=O)OCC(C)C)c1 | -1.654 | -1.309 | 22.1 |
| CC(=O)Oc1cccc(C(=O)OCC2CC2)c1 + ClCl -> CC(=O)Oc1cccc(C(=O)OCC2CC2Cl)c1 + Cl | -1.220 | -1.178 | 19.9 |
| Clc1cscc1Br + O[N+](=O)[O-] -> O=[N+]([O-])c1scc(Br)c1Cl + O | -0.928 | -0.869 | 14.7 |
| Clc1cscc1Br + ClCl -> Clc1csc(Cl)c1Br + Cl | -1.056 | -1.038 | 17.5 |
| Clc1cscc1Br + ClCl -> Clc1scc(Br)c1Cl + Cl | -1.052 | -1.035 | 17.5 |
| Clc1cscc1Br + Cl -> Clc1cscc1Cl + Br | 0.064 | 0.082 | -1.4 |
| Clc1cscc1Br + O[N+](=O)[O-] -> O=[N+]([O-])c1scc(Cl)c1Br + O | -0.929 | -0.868 | 14.7 |
| CN(C)CC(=O)CC(O)OC(F)(F)F -> CN(C)CC(=O)CC(=O)OC(F)(F)F + [H][H] | 0.523 | 0.131 | -2.2 |
| CN(C)CC(=O)CC(O)OC(F)(F)F + [H][H] -> CN(C)CC(O)CC(O)OC(F)(F)F | -0.671 | -0.313 | 5.3 |
| CN(C)CC(=O)CC(O)OC(F)(F)F + ClCl -> CN(CCl)CC(=O)CC(O)OC(F)(F)F + Cl | -1.306 | -1.308 | 22.1 |
| CN(C)CC(=O)CC(O)OC(F)(F)F + CO -> COC(O)(CC(O)OC(F)(F)F)CN(C)C | -0.249 | 0.311 | -5.3 |
| CN(C)CC(=O)CC(O)OC(F)(F)F -> CN(C)CC(=O)C=COC(F)(F)F + O | 0.814 | 0.275 | -4.6 |
| CN(C)CC(=O)CC(O)OC(F)(F)F + C -> CCC(O)OC(F)(F)F + CN(C)CC=O | 0.516 | 0.350 | -5.9 |
| CN(C)CC(=O)CC(O)OC(F)(F)F + NO -> CN(C)CC(CC(O)OC(F)(F)F)=NO + O | -0.375 | -0.319 | 5.4 |
| CN(C)CC(=O)CC(O)OC(F)(F)F + C -> CC(=O)CN(C)C + CC(O)OC(F)(F)F | 0.200 | 0.026 | -0.4 |
| C=CC=CC(=O)c1ccc(N)cc1 + C#N -> C=CC=CC(O)(C#N)c1ccc(N)cc1 | -0.192 | 0.295 | -5.0 |
| C=CC=CC(=O)c1ccc(N)cc1 + NO -> C=CC=CC(=NO)c1ccc(N)cc1 + O | -0.425 | -0.356 | 6.0 |
| C=CC=CC(=O)c1ccc(N)cc1 + Br -> CC(Br)C=CC(=O)c1ccc(N)cc1 | -0.625 | -0.154 | 2.6 |
| C=CC=CC(=O)c1ccc(N)cc1 + BrBr -> Nc1ccc(C(=O)C=CC(Br)CBr)cc1 | -1.038 | -0.515 | 8.7 |
| C=CC=CC(=O)c1ccc(N)cc1 + O[N+](=O)[O-] -> C=CC=CC(=O)c1ccc(N)c([N+](=O)[O-])c1 + O | -1.404 | -1.345 | 22.7 |
| C=CC=CC(=O)c1ccc(N)cc1 + [H][H] -> C=CCCC(=O)c1ccc(N)cc1 | -1.037 | -0.656 | 11.1 |
| C=CC=CC(=O)c1ccc(N)cc1 + Cl -> Nc1ccc(C(=O)C=CCCCl)cc1 | -0.442 | 0.006 | -0.1 |
| C=CC=CC(=O)c1ccc(N)cc1 + Cl -> CC(Cl)C=CC(=O)c1ccc(N)cc1 | -0.523 | -0.058 | 1.0 |